**Calculated conformers of C=CC(=O)/C=C/[C@H](O)SC (isolated molecules, atoms numbered as in the SMILES, hydrogens last, machine-learned potential, ±0.1 kcal/mol)**

conformer,shape,ΔE (kcal/mol)
1,C1-C2-C3-O4 -179°; C2-C3-C5-C6 -180°; C5-C6-C7-O8 8°; C6-C7-O8-H17 -172°; C6-C7-S9-C10 57°,0.00
2,C1-C2-C3-O4 0°; C2-C3-C5-C6 176°; C5-C6-C7-O8 8°; C6-C7-O8-H17 -173°; C6-C7-S9-C10 59°,0.08
3,C1-C2-C3-O4 -177°; C2-C3-C5-C6 -177°; C5-C6-C7-O8 0°; C6-C7-O8-H17 -74°; C6-C7-S9-C10 -169°,1.18
4,C1-C2-C3-O4 150°; C2-C3-C5-C6 -31°; C5-C6-C7-O8 -2°; C6-C7-O8-H17 -69°; C6-C7-S9-C10 -170°,2.13
5,C1-C2-C3-O4 -173°; C2-C3-C5-C6 -172°; C5-C6-C7-O8 -135°; C6-C7-O8-H17 -171°; C6-C7-S9-C10 55°,2.27